## Geometry and vibrations, computed (isolated molecules, Å, at the energy minimum)

### N#Cc1ccc(CC(=O)F)cc1, C9H6FNO

Frequencies (harmonic, cm-1): 20, 38, 59, 129, 145, 259, 302, 394, 407, 425, 464, 548, 555, 586, 655, 670, 722, 782, 830, 854, 857, 888, 963, 978, 992, 1042, 1120, 1140, 1201, 1218, 1228, 1253, 1318, 1332, 1350, 1446, 1482, 1548, 1616, 1661, 1894, 2283, 3083, 3149, 3187, 3192, 3213, 3214
Zero-point energy: 339 kJ/mol
Entropy at 298.15 K (vibrations below 60 cm^-1 counted as 60): 426.5 J/(mol K)
Rotational constants (GHz): 2.674, 0.446, 0.422

18
C9H6FNO
F -2.11 -0.21 2.43
N 2.29 -2.69 -3.13
C 1.75 -0.34 -0.59
C -1.04 1.49 1.21
H 2.82 -0.42 -0.56
C -1.03 -0.18 -0.69
H -0.48 2.40 1.39
C 1.07 0.50 0.28
C 1.72 -1.98 -2.41
O -0.68 1.03 3.56
H 1.62 1.09 1.00
C -0.36 -1.02 -1.56
H -2.03 1.75 0.82
C -0.32 0.59 0.24
H -2.11 -0.11 -0.72
C 1.03 -1.11 -1.51
H -0.91 -1.62 -2.28
C -1.22 0.80 2.53

### NCC(=O)F, C2H4FNO

Frequencies (harmonic, cm-1): 96, 224, 250, 462, 535, 643, 841, 919, 923, 1130, 1167, 1199, 1396, 1396, 1466, 1681, 1900, 3066, 3109, 3522, 3601
Zero-point energy: 177 kJ/mol
Entropy at 298.15 K (vibrations below 60 cm^-1 counted as 60): 309.5 J/(mol K)
Rotational constants (GHz): 10.271, 3.842, 2.887

9
C2H4FNO
C 0.33 0.78 0.78
N 0.08 -0.85 -1.10
H 0.37 -0.15 -1.77
C -0.53 -0.21 0.04
H -1.44 0.31 -0.26
H -0.85 -0.97 0.77
O 1.44 1.12 0.53
H 0.93 -1.33 -0.82
F -0.33 1.30 1.83

### Nc1ccc(CC(=O)F)cc1, C8H8FNO

Frequencies (harmonic, cm-1): 21, 42, 71, 164, 266, 284, 339, 392, 415, 417, 467, 518, 595, 620, 652, 694, 736, 808, 829, 838, 860, 873, 952, 960, 971, 1035, 1091, 1130, 1147, 1201, 1228, 1256, 1310, 1329, 1345, 1360, 1475, 1480, 1560, 1636, 1658, 1676, 1889, 3078, 3142, 3171, 3173, 3186, 3190, 3570, 3673
Zero-point energy: 387 kJ/mol
Entropy at 298.15 K (vibrations below 60 cm^-1 counted as 60): 413.7 J/(mol K)
Rotational constants (GHz): 2.773, 0.584, 0.538

19
C8H8FNO
H -0.27 2.77 -0.24
H 1.93 -0.09 2.06
C 0.88 1.47 1.02
C 1.26 0.14 1.24
H 0.81 3.32 1.85
C 0.03 1.75 -0.05
H 1.67 2.21 2.74
H 0.07 -2.56 -1.51
C -0.58 -1.69 -1.54
C 0.80 -0.87 0.41
H -0.67 -1.35 -2.57
C -0.43 0.73 -0.87
H -1.09 0.97 -1.69
O -3.00 -1.90 -1.60
H 1.10 -1.89 0.60
F -1.88 -2.80 0.07
C -0.05 -0.59 -0.66
N 1.39 2.50 1.82
C -1.95 -2.11 -1.09